Computed geometry and vibrations (isolated molecules, Å, at the energy minimum)

**C[S@](=O)/C=C/CN, C4H9NOS**

16
C[S@](=O)/C=C/CN C4H9NOS
C 1.759 -1.587 -1.561
S 0.420 -0.498 -2.068
O 1.040 0.785 -2.471
C -0.257 -0.277 -0.445
C -0.286 0.942 0.084
C -0.873 1.273 1.419
N -1.542 0.130 2.028
H 1.339 -2.482 -1.103
H 2.388 -1.045 -0.859
H 2.315 -1.848 -2.458
H -0.665 -1.155 0.040
H 0.146 1.754 -0.492
H -1.521 2.149 1.296
H -0.063 1.586 2.081
H -1.802 0.346 2.979
H -2.399 -0.074 1.530

Frequencies (harmonic, cm-1): 77, 115, 148, 210, 222, 237, 272, 312, 384, 488, 562, 693, 762, 779, 862, 937, 951, 976, 980, 1020, 1117, 1124, 1162, 1216, 1311, 1329, 1333, 1427, 1454, 1472, 1500, 1658, 1689, 2985, 3044, 3057, 3151, 3160, 3161, 3191, 3508, 3597
Zero-point energy: 82.4 kcal/mol
Entropy at 298.15 K (vibrations below 60 cm^-1 counted as 60): 382.6 J/(mol K)
Rotational constants (GHz): 4.916, 1.075, 0.963

**C[S@](=O)/C=C\N, C3H7NOS**

13
C[S@](=O)/C=C\N C3H7NOS
C 0.132 -1.763 -0.844
S 0.082 -1.198 0.864
O -1.349 -0.847 1.122
C 0.985 0.296 0.654
C 0.399 1.458 0.305
N -0.908 1.623 -0.053
H -0.311 -0.996 -1.474
H -0.441 -2.686 -0.895
H 1.169 -1.943 -1.121
H 2.030 0.259 0.921
H 1.009 2.352 0.267
H -1.531 0.887 0.263
H -1.267 2.558 -0.009

Frequencies (harmonic, cm-1): 66, 228, 237, 266, 332, 374, 414, 518, 626, 664, 694, 720, 766, 951, 965, 984, 1054, 1092, 1173, 1328, 1341, 1393, 1455, 1468, 1623, 1695, 3043, 3152, 3155, 3172, 3221, 3458, 3684
Zero-point energy: 64.8 kcal/mol
Entropy at 298.15 K (vibrations below 60 cm^-1 counted as 60): 345.7 J/(mol K)
Rotational constants (GHz): 4.629, 2.310, 2.091

**C[S@](=O)/C=C/OC(F)(F)F, C4H5F3O2S**

15
C[S@](=O)/C=C/OC(F)(F)F C4H5F3O2S
C 1.343 0.842 2.408
S -0.307 1.136 1.760
O -1.125 -0.043 2.120
C 0.125 0.957 0.051
C -0.446 -0.035 -0.616
O -0.193 -0.197 -1.959
C -0.839 -1.229 -2.552
F -0.488 -1.243 -3.820
F -0.518 -2.398 -2.002
F -2.160 -1.103 -2.470
H 1.273 0.917 3.491
H 1.654 -0.156 2.109
H 2.022 1.600 2.022
H 0.775 1.692 -0.402
H -1.116 -0.739 -0.140

Frequencies (harmonic, cm-1): 25, 56, 90, 112, 215, 216, 238, 287, 345, 382, 430, 453, 516, 626, 634, 679, 696, 785, 802, 915, 941, 953, 976, 1117, 1169, 1199, 1227, 1275, 1320, 1331, 1346, 1454, 1471, 1701, 3044, 3152, 3162, 3207, 3212
Zero-point energy: 59.7 kcal/mol
Entropy at 298.15 K (vibrations below 60 cm^-1 counted as 60): 427.9 J/(mol K)
Rotational constants (GHz): 2.940, 0.471, 0.456

**C[S@](=O)/C=C\OC(F)(F)F, C4H5F3O2S**

15
C[S@](=O)/C=C\OC(F)(F)F C4H5F3O2S
C 1.418 1.183 1.416
S 1.641 -0.544 0.962
O 3.096 -0.781 0.853
C 1.053 -0.373 -0.713
C -0.227 -0.383 -1.056
O -1.192 -0.421 -0.067
C -2.465 -0.591 -0.495
F -2.851 0.394 -1.305
F -3.245 -0.604 0.563
F -2.617 -1.731 -1.162
H 1.787 1.285 2.433
H 0.357 1.422 1.369
H 1.997 1.802 0.735
H 1.833 -0.326 -1.459
H -0.585 -0.333 -2.073

Frequencies (harmonic, cm-1): 20, 29, 75, 101, 187, 230, 233, 304, 337, 429, 444, 486, 540, 606, 625, 684, 699, 730, 793, 913, 930, 954, 976, 1069, 1124, 1218, 1222, 1269, 1325, 1328, 1383, 1454, 1471, 1692, 3045, 3156, 3160, 3205, 3226
Zero-point energy: 59.6 kcal/mol
Entropy at 298.15 K (vibrations below 60 cm^-1 counted as 60): 429.3 J/(mol K)
Rotational constants (GHz): 2.730, 0.516, 0.498

**C[S@](=O)/C=C/S, C3H6OS2**

12
C[S@](=O)/C=C/S C3H6OS2
C -0.661 -1.181 1.606
S -1.251 -0.718 -0.029
O -0.646 -1.675 -0.984
C -0.323 0.789 -0.152
C 0.603 0.872 -1.106
S 1.570 2.300 -1.381
H -1.149 -2.118 1.865
H -0.931 -0.406 2.321
H 0.418 -1.309 1.550
H -0.602 1.595 0.514
H 0.778 0.006 -1.733
H 2.193 1.847 -2.471

Frequencies (harmonic, cm-1): 97, 125, 154, 210, 235, 279, 314, 374, 479, 691, 736, 765, 841, 948, 956, 973, 975, 1116, 1184, 1294, 1329, 1453, 1471, 1621, 2726, 3043, 3150, 3160, 3176, 3183
Zero-point energy: 53.0 kcal/mol
Entropy at 298.15 K (vibrations below 60 cm^-1 counted as 60): 368.2 J/(mol K)
Rotational constants (GHz): 6.083, 1.053, 0.968

**C[S@](=O)/C=C\S, C3H6OS2**

12
C[S@](=O)/C=C\S C3H6OS2
C -1.218 -0.815 -0.975
S -1.211 0.504 0.250
O -0.806 1.740 -0.479
C 0.160 -0.107 1.196
C 1.457 0.148 0.975
S 2.206 1.068 -0.297
H -0.248 -0.838 -1.465
H -2.007 -0.580 -1.685
H -1.426 -1.759 -0.475
H -0.139 -0.689 2.058
H 2.179 -0.266 1.667
H 1.054 1.592 -0.770

Frequencies (harmonic, cm-1): 45, 203, 218, 245, 306, 344, 432, 509, 596, 654, 667, 696, 784, 948, 952, 976, 991, 1105, 1200, 1330, 1356, 1454, 1468, 1596, 2542, 3044, 3154, 3157, 3165, 3187
Zero-point energy: 53.4 kcal/mol
Entropy at 298.15 K (vibrations below 60 cm^-1 counted as 60): 355.5 J/(mol K)
Rotational constants (GHz): 4.043, 1.577, 1.441